Torsional profiles of C#C[C@@H]1C[N@@]1[Si](C)(C)C, computed (isolated molecules, the rest relaxed at each angle, atoms numbered as in the SMILES, hydrogens last, ±0.1 kcal/mol):

C4-N5-Si6-C7 angle (degrees)  energy (kcal/mol)
-150                          1.8
-120                          1.0
-90                           0.0
-60                           0.4
-30                           1.8
0                             1.0
30                            0.0
60                            0.4
90                            1.7
120                           1.1
150                           0.0
180                           0.4